Deprotonation enthalpies, computed (gas phase, 298.15 K, from a machine-learned potential, ±0.6 kcal/mol):

COC(=O)CNS(=O)(=O)c1cccc(N(C)C)c1

ion formed	atom	deprotonation enthalpy (kcal/mol)
COC(=O)C[N-]S(=O)(=O)c1cccc(N(C)C)c1	N	341.7
COC(=O)[CH-]NS(=O)(=O)c1cccc(N(C)C)c1	C	351.3

COC(=O)CNS(=O)(=O)c1ccccc1

ion formed	atom	deprotonation enthalpy (kcal/mol)
COC(=O)C[N-]S(=O)(=O)c1ccccc1	N	340.5
COC(=O)[CH-]NS(=O)(=O)c1ccccc1	C	352.1